## Computed conformers (isolated molecules, atoms numbered as in the SMILES, hydrogens last, from a machine-learned potential, ±0.1 kcal/mol)

### CNc1c(C(=O)[C@@H]2CCCSCN2)ccn1/C=N/O

conformer: shape | energy above the lowest (kcal/mol)
- 1: C1-N2-C3-C4 -113°; C3-C4-C5-O6 -8°; C4-C5-C7-C8 -72°; C15-N16-C17-N18 19°; C17-N18-O19-H37 -179°; hydrogen bond N2-H···O6 2.07 Å; hydrogen bond N13-H···O6 2.11 Å | 0.00
- 2: C1-N2-C3-C4 -112°; C3-C4-C5-O6 -8°; C4-C5-C7-C8 -80°; C15-N16-C17-N18 18°; C17-N18-O19-H37 -179°; hydrogen bond N2-H···O6 2.07 Å | 0.78
- 3: C1-N2-C3-C4 112°; C3-C4-C5-O6 10°; C4-C5-C7-C8 67°; C15-N16-C17-N18 -18°; C17-N18-O19-H37 179°; hydrogen bond N2-H···O6 2.05 Å | 1.23
- 4: C1-N2-C3-C4 -131°; C3-C4-C5-O6 -9°; C4-C5-C7-C8 73°; C15-N16-C17-N18 17°; C17-N18-O19-H37 -180°; hydrogen bond N2-H···O6 1.95 Å | 3.90

### CNc1c(C(=O)[C@@H]2CCCSCN2)ccn1/C=N\O

- 1: C1-N2-C3-C4 118°; C3-C4-C5-O6 0°; C4-C5-C7-C8 -68°; C15-N16-C17-N18 -31°; C17-N18-O19-H37 -178°; hydrogen bond N2-H···O6 2.05 Å; hydrogen bond N13-H···O6 2.12 Å | 0.00
- 2: C1-N2-C3-C4 117°; C3-C4-C5-O6 6°; C4-C5-C7-C8 -79°; C15-N16-C17-N18 -32°; C17-N18-O19-H37 -178°; hydrogen bond N2-H···O6 2.03 Å | 0.04
- 3: C1-N2-C3-C4 117°; C3-C4-C5-O6 8°; C4-C5-C7-C8 70°; C15-N16-C17-N18 -31°; C17-N18-O19-H37 -178°; hydrogen bond N2-H···O6 2.01 Å | 0.62
- 4: C1-N2-C3-C4 -115°; C3-C4-C5-O6 -9°; C4-C5-C7-C8 -59°; C15-N16-C17-N18 30°; C17-N18-O19-H37 178°; hydrogen bond N2-H···O6 2.06 Å | 1.12
- 5: C1-N2-C3-C4 -117°; C3-C4-C5-O6 -4°; C4-C5-C7-C8 -161°; C15-N16-C17-N18 31°; C17-N18-O19-H37 178°; hydrogen bond N2-H···O6 2.06 Å | 1.28